# Electron affinities of radicals, calculated (gas phase, 298.15 K, from a machine-learned potential, ±2 kJ/mol)

| radical | anion | electron affinity (kJ/mol) |
| --- | --- | --- |
| [CH2]C(=O)c1c[nH]c(NC(C)=O)n1 | [CH2-]C(=O)c1c[nH]c(NC(C)=O)n1 | 173 |
| CC(=O)[CH]OC(=O)c1cccc(C#N)c1 | CC(=O)[CH-]OC(=O)c1cccc(C#N)c1 | 228 |
| [CH2]C(=O)COC(=O)c1cccc(C#N)c1 | [CH2-]C(=O)COC(=O)c1cccc(C#N)c1 | 234 |
| [CH2]S(=O)(=O)c1cccc2cc(C(C)C)[nH]c12 | [CH2-]S(=O)(=O)c1cccc2cc(C(C)C)[nH]c12 | 237 |
| [CH2]C(=O)Nc1nc(C(C)=O)c[nH]1 | [CH2-]C(=O)Nc1nc(C(C)=O)c[nH]1 | 244 |
| [CH2]S(=O)(=O)c1cc(O)sn1 | [CH2-]S(=O)(=O)c1cc(O)sn1 | 244 |
| CC(=O)[CH]C(O)CC(F)(F)F | CC(=O)[CH-]C(O)CC(F)(F)F | 244 |
| [CH2]C(=O)CC(O)CC(F)(F)F | [CH2-]C(=O)CC(O)CC(F)(F)F | 252 |
| CC(=O)CC([O])CC(F)(F)F | CC(=O)CC([O-])CC(F)(F)F | 271 |
| [CH2]C(=O)Oc1cc(C(=O)O)no1 | [CH2-]C(=O)Oc1cc(C(=O)O)no1 | 291 |
| CC(C)C1=Cc2cccc(S(C)(=O)=O)c2[N]1 | CC(C)c1cc2cccc(S(C)(=O)=O)c2[n-]1 | 301 |
| CC(=O)[N]c1nc(C(C)=O)c[nH]1 | CC(=O)[N-]c1nc(C(C)=O)c[nH]1 | 305 |
| CC(=O)NC1=NC(C(C)=O)=C[N]1 | CC(=O)Nc1nc(C(C)=O)c[n-]1 | 308 |
| CS(=O)(=O)c1cc([O])sn1 | CS(=O)(=O)c1cc([O-])sn1 | 337 |
| O=C(C[N+](=O)[O-])[N]CC(F)(F)F | O=C(C[N+](=O)[O-])[N-]CC(F)(F)F | 378 |
| CC(=O)Oc1cc(C([O])=O)no1 | CC(=O)Oc1cc(C(=O)[O-])no1 | 387 |